Enthalpies of homolysis (calculated, isolated molecules, 298.15 K, machine-learned potential, ±1.9 kJ/mol):

N#Cc1ccc(S)nn1:

bond: radicals formed | enthalpy of homolysis (kJ/mol)
C-C: [C]#N + Sc1cc[c]nn1 | 528
C-H: N#Cc1[c]cc(S)nn1 + [H] (hydrogen atom) | 473
C-H: N#Cc1c[c]c(S)nn1 + [H] (hydrogen atom) | 470
S-H: N#Cc1ccc([S])nn1 + [H] (hydrogen atom) | 370
C-S: N#Cc1cc[c]nn1 + [SH] (sulfanyl radical) | 365

CCN[N+](=O)[O-]:

C-H: [CH2]CN[N+](=O)[O-] + [H] (hydrogen atom) | 430
N-H: CC[N][N+](=O)[O-] + [H] (hydrogen atom) | 419
C-H: C[CH]N[N+](=O)[O-] + [H] (hydrogen atom) | 393
C-N: [CH2]C (ethyl radical) + [NH][N+](=O)[O-] | 381
C-C: [CH3] (methyl radical) + [CH2]N[N+](=O)[O-] | 355
N-N: CC[NH] + O=[N+][O-] | 213

C=COB(O)N1CC1:

B-O: C=CO[B]N1CC1 + [OH] (hydroxyl radical) | 614
O-H: C=COB([O])N1CC1 + [H] (hydrogen atom) | 484
C-H: [CH]=COB(O)N1CC1 + [H] (hydrogen atom) | 478
B-N: C=CO[B]O + C1C[N]1 | 477
B-O: C=C[O] + O[B]N1CC1 | 474
C-H: C=[C]OB(O)N1CC1 + [H] (hydrogen atom) | 456
C-O: [CH]=C (vinyl radical) + [O]B(O)N1CC1 | 446
C-H: C=COB(O)N1[CH]C1 + [H] (hydrogen atom) | 438